# Tautomeric equilibria (computed, gas phase, 298.15 K, machine-learned potential, ±0.03 eV)

tautomer A: tautomer B | ΔH (A to B) (eV) | ΔG (A to B) (eV)
- [O-][N+](O)=C1CCC(Cc2ccccc2)C1: O=[N+]([O-])C1CCC(Cc2ccccc2)C1 | -0.419 | -0.408
- OC=C(C=CCCl)Cc1ccccc1: O=CC(C=CCCl)Cc1ccccc1 | -0.123 | -0.144